Calculated bond strengths (gas phase, 298.15 K, machine-learned potential, ±0.02 eV)

CC(=O)NCC(=O)C(=O)C[Si](C)(C)C:

bond: radicals formed | bond dissociation enthalpy (eV)
- C-C: methyl radical ([CH3]) + C[Si](C)(C)CC(=O)C(=O)CN[C]=O | 3.866
- C-N: acetyl radical (C[C]=O) + C[Si](C)(C)CC(=O)C(=O)C[NH] | 4.213
- C-N: CC([NH])=O + [CH2]C(=O)C(=O)C[Si](C)(C)C | 3.861
- C-C: [CH2]NC(C)=O + C[Si](C)(C)CC(=O)[C]=O | 3.391
- C-C: CC(=O)NC[C]=O + C[Si](C)(C)C[C]=O | 3.298
- C-C: CC(=O)NCC(=O)[C]=O + [CH2][Si](C)(C)C | 3.799
- C-Si: [CH2]C(=O)C(=O)CNC(C)=O + C[Si](C)C | 3.833
- C-Si: CC(=O)NCC(=O)C(=O)C[Si](C)C + methyl radical ([CH3]) | 4.031
- C-H: [CH2]C(=O)NCC(=O)C(=O)C[Si](C)(C)C + hydrogen atom ([H]) | 4.286
- N-H: CC(=O)[N]CC(=O)C(=O)C[Si](C)(C)C + hydrogen atom ([H]) | 4.668
- C-H: CC(=O)N[CH]C(=O)C(=O)C[Si](C)(C)C + hydrogen atom ([H]) | 3.390
- C-H: CC(=O)NCC(=O)C(=O)[CH][Si](C)(C)C + hydrogen atom ([H]) | 4.098
- C-H: [CH2][Si](C)(C)CC(=O)C(=O)CNC(C)=O + hydrogen atom ([H]) | 4.394

CC(=O)OCC(=O)C(=O)CB(O)O:

- C-C: methyl radical ([CH3]) + O=[C]OCC(=O)C(=O)CB(O)O | 4.217
- C-O: acetyl radical (C[C]=O) + [O]CC(=O)C(=O)CB(O)O | 4.443
- C-O: CC([O])=O + [CH2]C(=O)C(=O)CB(O)O | 3.465
- C-C: [CH2]OC(C)=O + O=[C]C(=O)CB(O)O | 3.541
- C-C: CC(=O)OC[C]=O + O=[C]CB(O)O | 3.262
- C-C: CC(=O)OCC(=O)[C]=O + [CH2]B(O)O | 3.705
- C-B: [CH2]C(=O)C(=O)COC(C)=O + O[B]O | 4.386
- B-O: CC(=O)OCC(=O)C(=O)C[B]O + hydroxyl radical ([OH]) | 6.604
- C-H: [CH2]C(=O)OCC(=O)C(=O)CB(O)O + hydrogen atom ([H]) | 4.295
- C-H: CC(=O)O[CH]C(=O)C(=O)CB(O)O + hydrogen atom ([H]) | 3.821
- C-H: CC(=O)OCC(=O)C(=O)[CH]B(O)O + hydrogen atom ([H]) | 4.085
- O-H: CC(=O)OCC(=O)C(=O)CB([O])O + hydrogen atom ([H]) | 5.147

CC(=O)OCC(=O)C(=O)CC(N)=O:

- C-C: methyl radical ([CH3]) + NC(=O)CC(=O)C(=O)CO[C]=O | 4.163
- C-O: acetyl radical (C[C]=O) + NC(=O)CC(=O)C(=O)C[O] | 4.416
- C-O: CC([O])=O + [CH2]C(=O)C(=O)CC(N)=O | 3.464
- C-C: [CH2]OC(C)=O + NC(=O)CC(=O)[C]=O | 3.474
- C-C: CC(=O)OC[C]=O + NC(=O)C[C]=O | 3.219
- C-C: CC(=O)OCC(=O)[C]=O + [CH2]C(N)=O | 3.522
- C-C: [CH2]C(=O)C(=O)COC(C)=O + N[C]=O | 3.449
- C-N: CC(=O)OCC(=O)C(=O)C[C]=O + amino radical ([NH2]) | 4.342
- C-H: [CH2]C(=O)OCC(=O)C(=O)CC(N)=O + hydrogen atom ([H]) | 4.284
- C-H: CC(=O)O[CH]C(=O)C(=O)CC(N)=O + hydrogen atom ([H]) | 3.855
- C-H: CC(=O)OCC(=O)C(=O)[CH]C(N)=O + hydrogen atom ([H]) | 4.146
- N-H: CC(=O)OCC(=O)C(=O)CC([NH])=O + hydrogen atom ([H]) | 4.910

CC(C)(C)CC(=O)C(=O)CCO:

- C-C: methyl radical ([CH3]) + C[C](C)CC(=O)C(=O)CCO | 3.723
- C-C: tert-butyl radical (C[C](C)C) + [CH2]C(=O)C(=O)CCO | 3.447
- C-C: [CH2]C(C)(C)C + O=[C]C(=O)CCO | 3.651
- C-C: CC(C)(C)C[C]=O + O=[C]CCO | 3.183
- C-C: CC(C)(C)CC(=O)[C]=O + [CH2]CO | 3.699
- C-C: [CH2]C(=O)C(=O)CC(C)(C)C + [CH2]O | 3.537
- C-O: [CH2]CC(=O)C(=O)CC(C)(C)C + hydroxyl radical ([OH]) | 4.150
- C-H: [CH2]C(C)(C)CC(=O)C(=O)CCO + hydrogen atom ([H]) | 4.455
- C-H: CC(C)(C)[CH]C(=O)C(=O)CCO + hydrogen atom ([H]) | 4.000
- C-H: CC(C)(C)CC(=O)C(=O)[CH]CO + hydrogen atom ([H]) | 3.993
- C-H: CC(C)(C)CC(=O)C(=O)C[CH]O + hydrogen atom ([H]) | 4.030
- O-H: CC(C)(C)CC(=O)C(=O)CC[O] + hydrogen atom ([H]) | 4.653

CC(C)(C)CC(=O)C(=O)COc1ccccc1:

- C-C: methyl radical ([CH3]) + C[C](C)CC(=O)C(=O)COc1ccccc1 | 3.738
- C-C: tert-butyl radical (C[C](C)C) + [CH2]C(=O)C(=O)COc1ccccc1 | 3.460
- C-C: [CH2]C(C)(C)C + O=[C]C(=O)COc1ccccc1 | 3.587
- C-C: CC(C)(C)C[C]=O + O=[C]COc1ccccc1 | 3.141
- C-C: CC(C)(C)CC(=O)[C]=O + [CH2]Oc1ccccc1 | 3.382
- C-O: [CH2]C(=O)C(=O)CC(C)(C)C + phenoxy radical ([O]c1ccccc1) | 2.455
- C-O: CC(C)(C)CC(=O)C(=O)C[O] + phenyl radical ([c]1ccccc1) | 4.384
- C-H: [CH2]C(C)(C)CC(=O)C(=O)COc1ccccc1 + hydrogen atom ([H]) | 4.453
- C-H: CC(C)(C)[CH]C(=O)C(=O)COc1ccccc1 + hydrogen atom ([H]) | 3.938
- C-H: CC(C)(C)CC(=O)C(=O)[CH]Oc1ccccc1 + hydrogen atom ([H]) | 3.617
- C-H: CC(C)(C)CC(=O)C(=O)COc1[c]cccc1 + hydrogen atom ([H]) | 4.875
- C-H: CC(C)(C)CC(=O)C(=O)COc1c[c]ccc1 + hydrogen atom ([H]) | 4.886
- C-H: CC(C)(C)CC(=O)C(=O)COc1cc[c]cc1 + hydrogen atom ([H]) | 4.932

CC(C)(C)CC(=O)C(=O)Cc1ccc(Cl)cc1:

- C-C: methyl radical ([CH3]) + C[C](C)CC(=O)C(=O)Cc1ccc(Cl)cc1 | 3.807
- C-C: tert-butyl radical (C[C](C)C) + [CH2]C(=O)C(=O)Cc1ccc(Cl)cc1 | 3.509
- C-C: [CH2]C(C)(C)C + O=[C]C(=O)Cc1ccc(Cl)cc1 | 3.713
- C-C: CC(C)(C)C[C]=O + O=[C]Cc1ccc(Cl)cc1 | 3.257
- C-C: CC(C)(C)CC(=O)[C]=O + [CH2]c1ccc(Cl)cc1 | 3.136
- C-C: [CH2]C(=O)C(=O)CC(C)(C)C + Clc1cc[c]cc1 | 4.250
- C-Cl: CC(C)(C)CC(=O)C(=O)Cc1cc[c]cc1 + chlorine atom ([Cl]) | 4.210
- C-H: [CH2]C(C)(C)CC(=O)C(=O)Cc1ccc(Cl)cc1 + hydrogen atom ([H]) | 4.411
- C-H: CC(C)(C)[CH]C(=O)C(=O)Cc1ccc(Cl)cc1 + hydrogen atom ([H]) | 3.984
- C-H: CC(C)(C)CC(=O)C(=O)[CH]c1ccc(Cl)cc1 + hydrogen atom ([H]) | 3.620
- C-H: CC(C)(C)CC(=O)C(=O)Cc1[c]cc(Cl)cc1 + hydrogen atom ([H]) | 4.937
- C-H: CC(C)(C)CC(=O)C(=O)Cc1c[c]c(Cl)cc1 + hydrogen atom ([H]) | 4.965